Conformers, calculated (gas phase, atoms numbered as in the SMILES, hydrogens last, ±0.004 eV):

CC(=O)N[C@H]1C[C@H](/N=N/c2ccccc2)c2[nH]cnc21

conformer	shape	relative energy (eV)
1	C1-C2-N4-C5 173°; C2-N4-C5-C6 71°; C6-C7-N8-N9 139°; N8-N9-C10-C11 -175°	0.000
2	C1-C2-N4-C5 172°; C2-N4-C5-C6 74°; C6-C7-N8-N9 123°; N8-N9-C10-C11 -2°	0.008
3	C1-C2-N4-C5 172°; C2-N4-C5-C6 76°; C6-C7-N8-N9 131°; N8-N9-C10-C11 7°	0.009
4	C1-C2-N4-C5 175°; C2-N4-C5-C6 74°; C6-C7-N8-N9 122°; N8-N9-C10-C11 179°	0.009

CC(=O)N[C@H]1C[C@@H](/N=N/c2ccccc2)c2[nH]cnc21

conformer	shape	relative energy (eV)
1	C1-C2-N4-C5 178°; C2-N4-C5-C6 73°; C6-C7-N8-N9 -134°; N8-N9-C10-C11 4°	0.000
2	C1-C2-N4-C5 173°; C2-N4-C5-C6 73°; C6-C7-N8-N9 -122°; N8-N9-C10-C11 -180°	0.004
3	C1-C2-N4-C5 175°; C2-N4-C5-C6 71°; C6-C7-N8-N9 -120°; N8-N9-C10-C11 -1°	0.004
4	C1-C2-N4-C5 174°; C2-N4-C5-C6 72°; C6-C7-N8-N9 -119°; N8-N9-C10-C11 7°	0.005
5	C1-C2-N4-C5 176°; C2-N4-C5-C6 71°; C6-C7-N8-N9 -130°; N8-N9-C10-C11 -4°	0.005